Conformers, computed (isolated molecules, atoms numbered as in the SMILES, hydrogens last, from a machine-learned potential, ±0.004 eV)

**CO[C@@]1([C@@H](C)CF)C[C@@H](Cl)SS[C@H](B(O)O)C1**

conformer: shape | relative energy (eV)
1: C1-O2-C3-C4 171°; O2-C3-C4-C5 -65°; C3-C4-C6-F7 170°; S12-C13-B14-O15 -19°; C13-B14-O15-H31 3° | 0.000
2: C1-O2-C3-C4 172°; O2-C3-C4-C5 -64°; C3-C4-C6-F7 73°; S12-C13-B14-O15 71°; C13-B14-O15-H31 0° | 0.070
3: C1-O2-C3-C4 -68°; O2-C3-C4-C5 -163°; C3-C4-C6-F7 -73°; S12-C13-B14-O15 171°; C13-B14-O15-H31 179° | 0.111
4: C1-O2-C3-C4 171°; O2-C3-C4-C5 -57°; C3-C4-C6-F7 78°; S12-C13-B14-O15 27°; C13-B14-O15-H31 -4° | 0.158

**CO[C@@]1([C@@H](C)CF)C[C@H](Cl)SS[C@@H](B(O)O)C1**

1: C1-O2-C3-C4 -62°; O2-C3-C4-C5 -168°; C3-C4-C6-F7 169°; S12-C13-B14-O15 154°; C13-B14-O15-H31 177° | 0.000
2: C1-O2-C3-C4 71°; O2-C3-C4-C5 36°; C3-C4-C6-F7 54°; S12-C13-B14-O15 -30°; C13-B14-O15-H31 4° | 0.004
3: C1-O2-C3-C4 -56°; O2-C3-C4-C5 -177°; C3-C4-C6-F7 164°; S12-C13-B14-O15 101°; C13-B14-O15-H31 -176° | 0.077
4: C1-O2-C3-C4 -56°; O2-C3-C4-C5 -176°; C3-C4-C6-F7 163°; S12-C13-B14-O15 98°; C13-B14-O15-H31 0° | 0.103
5: C1-O2-C3-C4 99°; O2-C3-C4-C5 -177°; C3-C4-C6-F7 -70°; S12-C13-B14-O15 98°; C13-B14-O15-H31 -175° | 0.144

**CO[C@@]1([C@@H](C)[Si](C)(C)C)NC[C@H](Cc2cccnc2)[C@@H]1Cl**

1: C1-O2-C3-C4 -114°; O2-C3-C4-C5 -61°; C3-C4-Si6-C7 49°; C11-C12-C13-C14 176°; C12-C13-C14-C15 97° | 0.000
2: C1-O2-C3-C4 -113°; O2-C3-C4-C5 -61°; C3-C4-Si6-C7 50°; C11-C12-C13-C14 63°; C12-C13-C14-C15 76° | 0.029
3: C1-O2-C3-C4 -79°; O2-C3-C4-C5 164°; C3-C4-Si6-C7 -77°; C11-C12-C13-C14 178°; C12-C13-C14-C15 101° | 0.095
4: C1-O2-C3-C4 -69°; O2-C3-C4-C5 169°; C3-C4-Si6-C7 -73°; C11-C12-C13-C14 176°; C12-C13-C14-C15 -76° | 0.097
5: C1-O2-C3-C4 -78°; O2-C3-C4-C5 179°; C3-C4-Si6-C7 69°; C11-C12-C13-C14 62°; C12-C13-C14-C15 73° | 0.117

**CO[C@@]1([C@@H](C)[Si](C)(C)C)NC[C@H](Cc2cccnc2)[C@H]1Cl**

1: C1-O2-C3-C4 -168°; O2-C3-C4-C5 172°; C3-C4-Si6-C7 162°; C11-C12-C13-C14 63°; C12-C13-C14-C15 78° | 0.000
2: C1-O2-C3-C4 -169°; O2-C3-C4-C5 173°; C3-C4-Si6-C7 161°; C11-C12-C13-C14 62°; C12-C13-C14-C15 -99° | 0.013
3: C1-O2-C3-C4 -69°; O2-C3-C4-C5 -174°; C3-C4-Si6-C7 149°; C11-C12-C13-C14 66°; C12-C13-C14-C15 72° | 0.038
4: C1-O2-C3-C4 -171°; O2-C3-C4-C5 -73°; C3-C4-Si6-C7 -83°; C11-C12-C13-C14 174°; C12-C13-C14-C15 108° | 0.049
5: C1-O2-C3-C4 -68°; O2-C3-C4-C5 -174°; C3-C4-Si6-C7 150°; C11-C12-C13-C14 65°; C12-C13-C14-C15 -98° | 0.053

**CO[C@@]1([C@H](C)[Si](C)(C)C)NC[C@@H](Cc2cccnc2)[C@@H]1Cl**

1: C1-O2-C3-C4 -79°; O2-C3-C4-C5 82°; C3-C4-Si6-C7 80°; C11-C12-C13-C14 174°; C12-C13-C14-C15 -100° | 0.000
2: C1-O2-C3-C4 -164°; O2-C3-C4-C5 177°; C3-C4-Si6-C7 -79°; C11-C12-C13-C14 63°; C12-C13-C14-C15 87° | 0.023
3: C1-O2-C3-C4 -64°; O2-C3-C4-C5 -58°; C3-C4-Si6-C7 -23°; C11-C12-C13-C14 -61°; C12-C13-C14-C15 -68° | 0.035
4: C1-O2-C3-C4 -64°; O2-C3-C4-C5 -58°; C3-C4-Si6-C7 -140°; C11-C12-C13-C14 -62°; C12-C13-C14-C15 103° | 0.044
5: C1-O2-C3-C4 -161°; O2-C3-C4-C5 -174°; C3-C4-Si6-C7 -49°; C11-C12-C13-C14 -65°; C12-C13-C14-C15 -78° | 0.059

**CO[C@@]1([C@@H](C)c2ccc3c(c2)CCN3)CCO[C@@H](Br)C1**

1: C1-O2-C3-C4 59°; O2-C3-C4-C5 53°; C3-C4-C6-C7 -84°; O2 on C3 axial; C4 on C3 equatorial; Br19 on C18 axial | 0.000
2: C1-O2-C3-C4 58°; O2-C3-C4-C5 52°; C3-C4-C6-C7 -84°; O2 on C3 axial; C4 on C3 equatorial; Br19 on C18 axial | 0.096
3: C1-O2-C3-C4 70°; O2-C3-C4-C5 -68°; C3-C4-C6-C7 113°; O2 on C3 axial; C4 on C3 equatorial; Br19 on C18 axial | 0.123
4: C1-O2-C3-C4 70°; O2-C3-C4-C5 -67°; C3-C4-C6-C7 -69°; O2 on C3 axial; C4 on C3 equatorial; Br19 on C18 axial | 0.131
5: C1-O2-C3-C4 -75°; O2-C3-C4-C5 171°; C3-C4-C6-C7 83°; O2 on C3 axial; C4 on C3 equatorial; Br19 on C18 axial | 0.142